Heats of reaction, calculated (isolated molecules, 298.15 K, machine-learned potential, ±3 kJ/mol)

{"reaction": "NCCNC(=O)C(CF)C(N)Cl + Cl -> NCCNC(=O)C(CN)CF + ClCl", "type": "reverse of the chlorination of a saturated carbon", "delta_h_kj_per_mol": 132.3, "delta_g_kj_per_mol": 129.0}
{"reaction": "CC(CF)C(=O)NCCN + CN -> NCCNC(=O)C(CN)CF + C", "type": "reverse of the exchange of groups with methane", "delta_h_kj_per_mol": -24.5, "delta_g_kj_per_mol": -13.9}
{"reaction": "CC(=O)NCCN + NCCCF -> NCCNC(=O)C(CN)CF + C", "type": "reverse of the exchange of groups with methane", "delta_h_kj_per_mol": -21.1, "delta_g_kj_per_mol": -5.7}
{"reaction": "NCC(CF)C(=O)NCC(N)Cl + Cl -> NCCNC(=O)C(CN)CF + ClCl", "type": "reverse of the chlorination of a saturated carbon", "delta_h_kj_per_mol": 148.9, "delta_g_kj_per_mol": 142.5}
{"reaction": "NCNC(=O)C(Cc1cccc(Cl)c1)C(N)=O + Cl -> NCNC(=O)C(Cc1ccccc1)C(N)=O + ClCl", "type": "reverse of the chlorination of the aromatic ring", "delta_h_kj_per_mol": 118.0, "delta_g_kj_per_mol": 116.4}
{"reaction": "NCNC(=O)C(Cc1ccccc1[N+](=O)[O-])C(N)=O + O -> NCNC(=O)C(Cc1ccccc1)C(N)=O + O[N+](=O)[O-]", "type": "reverse of the nitration of the aromatic ring with nitric acid", "delta_h_kj_per_mol": 108.8, "delta_g_kj_per_mol": 101.6}
{"reaction": "NCNC(=O)C(Cc1ccccc1Cl)C(N)=O + Cl -> NCNC(=O)C(Cc1ccccc1)C(N)=O + ClCl", "type": "reverse of the chlorination of the aromatic ring", "delta_h_kj_per_mol": 113.4, "delta_g_kj_per_mol": 109.3}
{"reaction": "NCNC(=O)C(Cc1ccc([N+](=O)[O-])cc1)C(N)=O + O -> NCNC(=O)C(Cc1ccccc1)C(N)=O + O[N+](=O)[O-]", "type": "reverse of the nitration of the aromatic ring with nitric acid", "delta_h_kj_per_mol": 117.8, "delta_g_kj_per_mol": 113.2}
{"reaction": "NC(Cl)NC(=O)C(S)C[N+](=O)[O-] + Cl -> NCNC(=O)C(S)C[N+](=O)[O-] + ClCl", "type": "reverse of the chlorination of a saturated carbon", "delta_h_kj_per_mol": 129.8, "delta_g_kj_per_mol": 124.7}
{"reaction": "NCN + O=C(O)C(S)C[N+](=O)[O-] -> NCNC(=O)C(S)C[N+](=O)[O-] + O", "type": "reverse of the hydrolysis of the C(=O)-N bond", "delta_h_kj_per_mol": -43.7, "delta_g_kj_per_mol": -38.4}
{"reaction": "NCNC(=O)C(S)CN + 2 O -> NCNC(=O)C(S)C[N+](=O)[O-] + 3 [H][H]", "type": "reverse of the reduction of the nitro group with hydrogen", "delta_h_kj_per_mol": 444.0, "delta_g_kj_per_mol": 428.2}
{"reaction": "CC[N+](=O)[O-] + NCNC(=O)CS -> NCNC(=O)C(S)C[N+](=O)[O-] + C", "type": "reverse of the exchange of groups with methane", "delta_h_kj_per_mol": -14.9, "delta_g_kj_per_mol": -2.8}
{"reaction": "CCCC(=O)NC[N+](=O)[O-] + FC(F)F -> O=C(CCC(F)(F)F)NC[N+](=O)[O-] + C", "type": "reverse of the exchange of groups with methane", "delta_h_kj_per_mol": -38.5, "delta_g_kj_per_mol": -30.6}
{"reaction": "NCNC(=O)CCC(F)(F)F + 2 O -> O=C(CCC(F)(F)F)NC[N+](=O)[O-] + 3 [H][H]", "type": "reverse of the reduction of the nitro group with hydrogen", "delta_h_kj_per_mol": 445.9, "delta_g_kj_per_mol": 433.0}
{"reaction": "O=C(NC[N+](=O)[O-])C(Cl)CC(F)(F)F + Cl -> O=C(CCC(F)(F)F)NC[N+](=O)[O-] + ClCl", "type": "reverse of the chlorination of a saturated carbon", "delta_h_kj_per_mol": 105.5, "delta_g_kj_per_mol": 100.1}
{"reaction": "O=C(CCC(F)(F)F)NC(Cl)[N+](=O)[O-] + Cl -> O=C(CCC(F)(F)F)NC[N+](=O)[O-] + ClCl", "type": "reverse of the chlorination of a saturated carbon", "delta_h_kj_per_mol": 96.9, "delta_g_kj_per_mol": 94.7}
{"reaction": "O=C(NCBr)C(F)CCl + Br -> O=C(NCBr)C(F)CBr + Cl", "type": "reverse of the exchange of bromine for chlorine", "delta_h_kj_per_mol": -9.6, "delta_g_kj_per_mol": -9.6}
{"reaction": "O=C(NCCl)C(F)CBr + Br -> O=C(NCBr)C(F)CBr + Cl", "type": "reverse of the exchange of bromine for chlorine", "delta_h_kj_per_mol": -8.7, "delta_g_kj_per_mol": -7.9}
{"reaction": "NCC(F)C(=O)NCBr + Br -> O=C(NCBr)C(F)CBr + N", "type": "reverse of the exchange of bromine for amino", "delta_h_kj_per_mol": -11.6, "delta_g_kj_per_mol": -12.6}
{"reaction": "O=C(NCBr)C(F)(Cl)CBr + Cl -> O=C(NCBr)C(F)CBr + ClCl", "type": "reverse of the chlorination of a saturated carbon", "delta_h_kj_per_mol": 116.3, "delta_g_kj_per_mol": 112.0}
{"reaction": "CCS + O=C(CO)NCC(F)(F)F -> O=C(NCC(F)(F)F)C(O)CS + C", "type": "reverse of the exchange of groups with methane", "delta_h_kj_per_mol": -40.9, "delta_g_kj_per_mol": -24.6}
{"reaction": "O=C(C=CS)NCC(F)(F)F + O -> O=C(NCC(F)(F)F)C(O)CS", "type": "reverse of the loss of water", "delta_h_kj_per_mol": -41.8, "delta_g_kj_per_mol": 6.4}
{"reaction": "O=C(NC(Cl)C(F)(F)F)C(O)CS + Cl -> O=C(NCC(F)(F)F)C(O)CS + ClCl", "type": "reverse of the chlorination of a saturated carbon", "delta_h_kj_per_mol": 102.8, "delta_g_kj_per_mol": 101.0}
{"reaction": "CC(O)C(=O)NCC(F)(F)F + CS -> O=C(NCC(F)(F)F)C(O)CS + C", "type": "reverse of the exchange of groups with methane", "delta_h_kj_per_mol": -28.4, "delta_g_kj_per_mol": -15.8}
{"reaction": "O=C(NC(Cl)C1CC1)C(CO)CCc1ccccc1 + Cl -> O=C(NCC1CC1)C(CO)CCc1ccccc1 + ClCl", "type": "reverse of the chlorination of a saturated carbon", "delta_h_kj_per_mol": 123.3, "delta_g_kj_per_mol": 122.5}
{"reaction": "O=C(NCC1CC1)C(CO)CCc1ccc([N+](=O)[O-])cc1 + O -> O=C(NCC1CC1)C(CO)CCc1ccccc1 + O[N+](=O)[O-]", "type": "reverse of the nitration of the aromatic ring with nitric acid", "delta_h_kj_per_mol": 122.2, "delta_g_kj_per_mol": 115.9}
{"reaction": "C=C(CCc1ccccc1)C(=O)NCC1CC1 + O -> O=C(NCC1CC1)C(CO)CCc1ccccc1", "type": "reverse of the loss of water", "delta_h_kj_per_mol": -44.5, "delta_g_kj_per_mol": 4.8}
{"reaction": "CC(C)CNC(=O)C(CO)CCc1ccccc1 -> O=C(NCC1CC1)C(CO)CCc1ccccc1 + [H][H]", "type": "reverse of the opening of the three-membered ring with hydrogen", "delta_h_kj_per_mol": 158.3, "delta_g_kj_per_mol": 122.6}
{"reaction": "CCCC(CCl)C(=O)NCF -> O=C(NCF)C(CCl)C1CC1 + [H][H]", "type": "reverse of the opening of the three-membered ring with hydrogen", "delta_h_kj_per_mol": 149.8, "delta_g_kj_per_mol": 118.2}
{"reaction": "CC(CCl)C1CC1 + O=CNCF -> O=C(NCF)C(CCl)C1CC1 + C", "type": "reverse of the exchange of groups with methane", "delta_h_kj_per_mol": -36.2, "delta_g_kj_per_mol": -25.3}
{"reaction": "NCF + O=C(O)C(CCl)C1CC1 -> O=C(NCF)C(CCl)C1CC1 + O", "type": "reverse of the hydrolysis of the C(=O)-N bond", "delta_h_kj_per_mol": -9.1, "delta_g_kj_per_mol": -1.9}
{"reaction": "CC1CC1 + O=C(CCCl)NCF -> O=C(NCF)C(CCl)C1CC1 + C", "type": "reverse of the exchange of groups with methane", "delta_h_kj_per_mol": -22.3, "delta_g_kj_per_mol": -9.2}